**Calculated effects of one substituent (isolated molecules, 298.15 K, ±1.8 to 4 kJ/mol)**

**Addition of hydrogen cyanide to the carbonyl group with C#N**

substituent,molecule,product,reaction enthalpy (kJ/mol)
phenyl,O=C(Cc1ccccc1)c1cccc(F)c1,N#CC(O)(Cc1ccccc1)c1cccc(F)c1,-41
cyclopropyl,O=C(CC1CC1)c1cccc(F)c1,N#CC(O)(CC1CC1)c1cccc(F)c1,-41
methyl,CCC(=O)c1cccc(F)c1,CCC(O)(C#N)c1cccc(F)c1,-35
benzyl,O=C(CCc1ccccc1)c1cccc(F)c1,N#CC(O)(CCc1ccccc1)c1cccc(F)c1,-39
aminomethyl,NCCC(=O)c1cccc(F)c1,N#CC(O)(CCN)c1cccc(F)c1,-48

**Deprotonation enthalpy**

substituent,molecule,product,deprotonation enthalpy (kJ/mol)
formyl,CC(C=O)N=O,C[C-](C=O)N=O,1338
nitro,CC(N=O)[N+](=O)[O-],C[C-](N=O)[N+](=O)[O-],1339
cyano,CC(C#N)N=O,C[C-](C#N)N=O,1348
carbamoyl,CC(N=O)C(N)=O,C[C-](N=O)C(N)=O,1361
methoxycarbonyl,COC(=O)C(C)N=O,COC(=O)[C-](C)N=O,1379

substituent,molecule,product,deprotonation enthalpy (kJ/mol)
trifluoromethyl,NC(=O)C(O)C(=O)OCC(F)(F)F,NC(=O)[C-](O)C(=O)OCC(F)(F)F,1408
amino,NCOC(=O)C(O)C(N)=O,NCOC(=O)[C-](O)C(N)=O,1443
acetyl,CC(=O)COC(=O)C(O)C(N)=O,CC(=O)COC(=O)[C-](O)C(N)=O,1417
bromo,NC(=O)C(O)C(=O)OCBr,NC(=O)[C-](O)C(=O)OCBr,1403
dimethylamino,CN(C)COC(=O)C(O)C(N)=O,CN(C)COC(=O)[C-](O)C(N)=O,1454